## Calculated electron affinities of radicals (gas phase, 298.15 K, ±0.5 kcal/mol)

| radical | anion | electron affinity (kcal/mol) |
| --- | --- | --- |
| O=C1CCC[C]1CCO | O=C1CCC[C-]1CCO | 47.5 |
| O=C1[CH]CCC1CCO | O=C1[CH-]CCC1CCO | 51.9 |
| [C]#CC1C=N1 | [C-]#CC1C=N1 | 71.6 |